Vibrations of O=C(N[C@@H]1CCOC1)[C@@]12CCCC[C@H]1NCCC2, C14H24N2O2, computed (isolated molecules, harmonic)

Harmonic vibrations (cm^-1): 33, 49, 74, 124, 130, 138, 157, 195, 212, 238, 284, 293, 303, 350, 373, 384, 407, 418, 425, 467, 486, 530, 555, 574, 606, 635, 653, 732, 789, 798, 820, 838, 852, 863, 867, 879, 896, 908, 936, 939, 951, 960, 973, 1009, 1023, 1029, 1053, 1080, 1086, 1094, 1097, 1113, 1124, 1141, 1148, 1157, 1171, 1185, 1200, 1202, 1222, 1236, 1246, 1277, 1278, 1288, 1301, 1304, 1318, 1328, 1337, 1350, 1358, 1360, 1370, 1372, 1378, 1386, 1387, 1393, 1405, 1419, 1424, 1475, 1480, 1486, 1490, 1494, 1495, 1496, 1507, 1508, 1511, 1523, 1599, 1709, 2904, 2953, 3016, 3018, 3022, 3025, 3034, 3035, 3045, 3046, 3070, 3074, 3081, 3083, 3085, 3087, 3088, 3094, 3110, 3119, 3126, 3139, 3439, 3511
Zero-point energy: 997.2 kJ/mol
Entropy at 298.15 K (vibrations below 60 cm^-1 counted as 60): 522.0 J/(mol K)
Rotational constants (GHz): 0.651, 0.320, 0.275